Bond dissociation enthalpy by substituent, calculated (gas phase, 298.15 K, ±2 kJ/mol):

substituent: molecule, product, bond dissociation enthalpy (kJ/mol)
- chloro: CSC(N)C(=O)OCCl, CS[CH]C(=O)OCCl + [NH2], 307
- trifluoromethyl: CSC(N)C(=O)OCC(F)(F)F, CS[CH]C(=O)OCC(F)(F)F + [NH2], 307
- methoxycarbonyl: COC(=O)COC(=O)C(N)SC, COC(=O)COC(=O)[CH]SC + [NH2], 309
- formyl: CSC(N)C(=O)OCC=O, CS[CH]C(=O)OCC=O + [NH2], 309
- vinyl: C=CCOC(=O)C(N)SC, C=CCOC(=O)[CH]SC + [NH2], 310
- methylthio: CSCOC(=O)C(N)SC, CS[CH]C(=O)OCSC + [NH2], 311
- isopropyl: CSC(N)C(=O)OCC(C)C, CS[CH]C(=O)OCC(C)C + [NH2], 313
- ethyl: CCCOC(=O)C(N)SC, CCCOC(=O)[CH]SC + [NH2], 313

- methoxy: CCC(N)C(=O)OCOC, CCC(N)[C]=O + COC[O], 403
- nitro: CCC(N)C(=O)OC[N+](=O)[O-], CCC(N)[C]=O + [O]C[N+](=O)[O-], 414
- acetyl: CCC(N)C(=O)OCC(C)=O, CCC(N)[C]=O + CC(=O)C[O], 415
- ethynyl: C#CCOC(=O)C(N)CC, C#CC[O] + CCC(N)[C]=O, 415
- aminomethyl: CCC(N)C(=O)OCCN, CCC(N)[C]=O + NCC[O], 416
- vinyl: C=CCOC(=O)C(N)CC, C=CC[O] + CCC(N)[C]=O, 416
- methylsulfonyl: CCC(N)C(=O)OCS(C)(=O)=O, CCC(N)[C]=O + CS(=O)(=O)C[O], 417
- benzyl: CCC(N)C(=O)OCCc1ccccc1, CCC(N)[C]=O + [O]CCc1ccccc1, 417

- tert-butyl: CC(C)CC(C)(C)C, [CH2]C(C)CC(C)(C)C + [H], 423
- hydroxymethyl: CC(C)CCO, [CH2]C(C)CCO + [H], 424
- methoxy: COCC(C)C, [CH2]C(C)COC + [H], 426
- isopropyl: CC(C)CC(C)C, [CH2]C(C)CC(C)C + [H], 426
- cyclopropyl: CC(C)CC1CC1, [CH2]C(C)CC1CC1 + [H], 426
- carbamoyl: CC(C)CC(N)=O, [CH2]C(C)CC(N)=O + [H], 427
- chloro: CC(C)CCl, [CH2]C(C)CCl + [H], 427
- methylsulfonyl: CC(C)CS(C)(=O)=O, [CH2]C(C)CS(C)(=O)=O + [H], 427